# Electron affinities of radicals, calculated (gas phase, 298.15 K, ±0.5 kcal/mol)

radical: anion | electron affinity (kcal/mol)
- [NH]C(=O)C1COC(C(F)(F)F)C1: [NH-]C(=O)C1COC(C(F)(F)F)C1 | 77.5
- NC(=O)[C]1COC(C(F)(F)F)C1: NC(=O)[C-]1COC(C(F)(F)F)C1 | 44.2
- [CH2]C(=O)Oc1ccc(C(F)(F)F)o1: [CH2-]C(=O)Oc1ccc(C(F)(F)F)o1 | 60.8
- CC#C[C]1C(=O)NC(=O)C1CC: CC#C[C-]1C(=O)NC(=O)C1CC | 50.9
- CC#CC1[C](CC)C(=O)NC1=O: CC#CC1C(=O)NC(=O)[C-]1CC | 48.6
- CSCS[CH]C=O: CSCS[CH-]C=O | 48.3
- [C]#CCCN: [C-]#CCCN | 69.8
- C#CCC[NH]: C#CCC[NH-] | 22.3
- CC(C)(C)C1CCC[C]1C#N: CC(C)(C)C1CCC[C-]1C#N | 30.2
- C=CC[N]C=CC(C)(C)C: C=CC[N-]C=CC(C)(C)C | 31.5